Conformers, computed (isolated molecules, atoms numbered as in the SMILES, hydrogens last, from a machine-learned potential, ±0.1 kcal/mol):

CS[C@]12C[C@H](S(N)(=O)=O)C[C@@H]1[C@@H](C(=O)Nc1c[nH]nn1)CS2

conformer,shape,ΔE (kcal/mol)
1,C1-S2-C3-C4 -68°; C4-C5-S6-N7 178°; C5-S6-N7-H29 120°; C11-C12-C13-O14 67°; C12-C13-N15-C16 176°,0.00
2,C1-S2-C3-C4 -68°; C4-C5-S6-N7 176°; C5-S6-N7-H29 120°; C11-C12-C13-O14 53°; C12-C13-N15-C16 -180°,0.05
3,C1-S2-C3-C4 -66°; C4-C5-S6-N7 69°; C5-S6-N7-H29 106°; C11-C12-C13-O14 66°; C12-C13-N15-C16 177°,0.13
4,C1-S2-C3-C4 -66°; C4-C5-S6-N7 66°; C5-S6-N7-H29 108°; C11-C12-C13-O14 44°; C12-C13-N15-C16 -178°,0.19
5,C1-S2-C3-C4 -66°; C4-C5-S6-N7 178°; C5-S6-N7-H29 -114°; C11-C12-C13-O14 -109°; C12-C13-N15-C16 -178°,1.68

CC(=O)NCC(=S)OCc1ccc(C#N)cc1

conformer,shape,ΔE (kcal/mol)
1,C1-C2-N4-C5 167°; C2-N4-C5-C6 -66°; N4-C5-C6-S7 -35°; C5-C6-O8-C9 -178°; C6-O8-C9-C10 78°,0.00
2,C1-C2-N4-C5 -172°; C2-N4-C5-C6 68°; N4-C5-C6-S7 37°; C5-C6-O8-C9 178°; C6-O8-C9-C10 -77°,0.06
3,C1-C2-N4-C5 173°; C2-N4-C5-C6 -68°; N4-C5-C6-S7 -36°; C5-C6-O8-C9 -179°; C6-O8-C9-C10 79°,0.13
4,C1-C2-N4-C5 -171°; C2-N4-C5-C6 71°; N4-C5-C6-S7 178°; C5-C6-O8-C9 -172°; C6-O8-C9-C10 164°,1.08
5,C1-C2-N4-C5 172°; C2-N4-C5-C6 -64°; N4-C5-C6-S7 -46°; C5-C6-O8-C9 -175°; C6-O8-C9-C10 157°,1.56